Geometry, computed (isolated molecules, Å, at the energy minimum)

22
C6H11BO3S
H 0.37 -0.17 -0.89
C 1.27 -0.53 0.99
S -3.50 -1.58 -1.52
B 2.11 1.17 -0.76
H 1.67 -0.07 1.89
H 1.52 -2.50 1.71
O -0.01 1.44 0.38
H -3.34 -2.85 -1.16
O 2.12 2.53 -0.80
H -2.21 -1.55 0.55
C -1.27 0.97 0.83
C -2.48 -0.89 -0.27
C -2.09 0.39 -0.27
H -1.75 1.84 1.27
H 3.81 1.01 -1.65
H 0.77 -2.33 0.02
C 1.18 -1.85 0.91
C 0.87 0.41 -0.10
H -1.13 0.22 1.62
O 3.13 0.45 -1.27
H -2.35 1.04 -1.09
H 1.32 2.86 -0.39
SMILES: C=C[C@@H](OC/C=C/S)B(O)O

26
C8H15OPS
H -0.76 1.53 -3.01
C 0.04 0.83 -2.80
C -1.36 -2.00 1.21
H 0.60 -2.53 -1.17
H 0.59 0.66 -3.72
H 1.50 -1.00 -1.13
H 1.40 -1.93 -2.63
H 0.70 1.25 -2.04
C -1.28 -0.23 -0.56
H -2.06 0.51 -0.76
H 3.79 0.81 2.77
H -1.18 2.11 0.72
O -0.23 0.37 0.18
H -1.83 -2.86 1.66
C 0.43 1.67 2.05
H -0.44 -1.63 1.65
S 3.00 1.88 2.87
H 1.94 0.56 1.11
C 1.68 1.25 1.89
H -2.80 -1.79 -0.29
C 0.86 -1.63 -1.74
C -1.89 -1.41 0.14
P -0.68 -0.77 -2.24
H 0.18 2.36 2.85
C -0.71 1.24 1.19
H -1.47 0.74 1.79
SMILES: C=C[C@@H](OC/C=C/S)P(C)C

28
C12H14OS
H -2.03 1.20 -0.21
C -1.79 -2.66 -0.21
C 1.49 2.85 -1.24
H 0.70 -0.39 -1.83
H -1.72 -3.73 -0.22
C 1.80 -0.47 2.66
O 1.53 0.07 0.01
C -0.82 -0.50 0.27
S 2.74 3.03 -0.04
H 0.16 -2.37 0.63
H 1.94 -0.65 3.71
C -3.04 -0.65 -0.67
H 2.79 1.74 0.32
C 0.65 0.03 2.20
C 0.97 1.73 -1.74
H -3.78 -2.63 -1.04
H -0.16 0.26 2.88
H 2.61 -0.70 1.99
H 2.39 0.13 -1.79
C -0.73 -1.89 0.26
H 0.18 1.83 -2.48
C 1.40 0.33 -1.39
C 0.35 0.32 0.76
H 1.13 3.81 -1.59
H -3.93 -0.16 -1.03
C -2.95 -2.03 -0.68
C -1.97 0.12 -0.20
H 0.09 1.38 0.67
SMILES: C=C[C@@H](OC/C=C\S)c1ccccc1

25
C10H12O2S
C 0.61 -0.38 0.92
H -2.83 2.77 -2.28
O 0.07 -1.11 -1.32
C -1.33 -1.00 -1.10
H -1.72 0.63 -2.55
O 0.89 -1.60 1.46
C 3.09 0.46 -1.39
C 0.61 -1.52 2.79
H 2.62 -1.49 -0.75
C -2.48 1.15 -0.66
S -3.15 2.74 -0.98
C -1.87 0.34 -1.51
H -1.77 -1.79 -1.71
C 0.17 -0.28 3.11
H -0.13 1.49 1.73
H 0.60 0.82 -0.78
C 0.16 0.46 1.88
C 0.85 -0.22 -0.54
C 2.28 -0.48 -0.91
H -0.12 0.06 4.08
H -1.58 -1.19 -0.05
H -2.61 0.86 0.38
H 4.12 0.24 -1.62
H 2.75 1.47 -1.55
H 0.79 -2.41 3.36
SMILES: C=C[C@@H](OC/C=C/S)c1ccco1